**Isomers (computed, isolated molecules, 298.15 K)**

C15H28N2O2 (±0.3 kcal/mol)

isomer,ΔH relative to the lowest isomer listed (kcal/mol)
CCO[C@@]1(NC2CCCCCC2)NCC[C@@H]1C(C)=O,1.5
CCO[C@@]1(NC2CCCCCC2)NCC[C@H]1C(C)=O,0.0

C10H9F3S (±0.6 kcal/mol)

isomer,ΔH relative to the lowest isomer listed (kcal/mol)
FC(F)(F)[C@@H]1C[C@H]1/C=C/c1cccs1,39.1
Cc1ccc(CC(=S)C(F)(F)F)cc1,23.2
CS/C=C/c1ccc(C(F)(F)F)cc1,19.5
CCC(=S)c1ccc(C(F)(F)F)cc1,16.4
C/C(S)=C/c1ccc(C(F)(F)F)cc1,15.4
FC(F)(F)[C@@H]1CSc2ccccc2C1,0.0

C10H16N2O2 (±0.6 kcal/mol)

isomer,ΔH relative to the lowest isomer listed (kcal/mol)
CO[C@@H]1Cc2[nH]cc(NO)c2C[C@H]1C,46.2
C=C[C@@H](N/C=C/CC(C)=O)NC(C)=O,15.3
COC(=O)CN(C)C1(C#N)CCCC1,11.1
NC(=O)[C@@H]1N[C@@H]2CCC[C@@]23CC[C@H]3O1,5.2
CO[C@@](O)(CCN)c1ccc(N)cc1,0.0

C14H18N4O (±0.8 kcal/mol)

isomer,ΔH relative to the lowest isomer listed (kcal/mol)
C#C[C@@]12[C@@H](NN)C[C@H]1[C@@H](Cc1cnc[nH]1)[C@H]2C(C)=O,150.2
C=CC(C)(C)c1cc(COc2cnncn2)c(C)[nH]1,53.8
C(=N\c1cc2c(nn1)CCC2)/[C@@H]1CN[C@@H]2OCC[C@H]12,50.4
O=C(Nc1cccc2n[nH]cc12)NC1CCCCC1,0.1
Cc1cnc(C(=O)Nc2c(C)cccc2N(C)C)[nH]1,0.0